## Bond lengths and angles (calculated, isolated molecules, atoms numbered as in the SMILES, hydrogens last)

### C=C(/C=C\Cl)C(F)F

| bond | length (Å) |
| --- | --- |
| C1=C2 | 1.339 |
| C2-C3 | 1.462 |
| C3=C4 | 1.335 |
| C4-Cl5 | 1.721 |
| C2-C6 | 1.498 |
| C6-F7 | 1.362 |
| C6-F8 | 1.360 |

| angle | value (degrees) |
| --- | --- |
| C1-C2-C3 | 127.9 |
| C1-C2-C6 | 117.7 |
| C3-C2-C6 | 114.3 |
| C2-C3-C4 | 130.2 |
| C3-C4-Cl5 | 126.0 |
| C2-C6-F7 | 110.3 |
| C2-C6-F8 | 110.6 |
| F7-C6-F8 | 106.2 |

### C=C(/C=C/Cl)CC#N

| bond | length (Å) |
| --- | --- |
| C1=C2 | 1.339 |
| C2-C3 | 1.459 |
| C3=C4 | 1.335 |
| C4-Cl5 | 1.721 |
| C2-C6 | 1.511 |
| C6-C7 | 1.460 |
| C7#N8 | 1.156 |

| angle | value (degrees) |
| --- | --- |
| C1-C2-C3 | 120.4 |
| C1-C2-C6 | 122.6 |
| C3-C2-C6 | 117.0 |
| C2-C3-C4 | 124.4 |
| C3-C4-Cl5 | 122.1 |
| C2-C6-C7 | 113.4 |
| C6-C7-N8 | 179.4 |

### C=C(/C=C/Cl)CCl

| bond | length (Å) |
| --- | --- |
| C1=C2 | 1.341 |
| C2-C3 | 1.459 |
| C3=C4 | 1.335 |
| C4-Cl5 | 1.721 |
| C2-C6 | 1.495 |
| C6-Cl7 | 1.796 |

| angle | value (degrees) |
| --- | --- |
| C1-C2-C3 | 120.4 |
| C1-C2-C6 | 119.7 |
| C3-C2-C6 | 119.8 |
| C2-C3-C4 | 124.2 |
| C3-C4-Cl5 | 122.0 |
| C2-C6-Cl7 | 112.0 |

### C=C(/C=C\Cl)CCl

| bond | length (Å) |
| --- | --- |
| C1=C2 | 1.340 |
| C2-C3 | 1.464 |
| C3=C4 | 1.337 |
| C4-Cl5 | 1.726 |
| C2-C6 | 1.504 |
| C6-Cl7 | 1.780 |

| angle | value (degrees) |
| --- | --- |
| C1-C2-C3 | 117.9 |
| C1-C2-C6 | 123.2 |
| C3-C2-C6 | 118.8 |
| C2-C3-C4 | 132.6 |
| C3-C4-Cl5 | 127.3 |
| C2-C6-Cl7 | 114.0 |

### C=C(/C=C/Cl)CO

| bond | length (Å) |
| --- | --- |
| C1=C2 | 1.342 |
| C2-C3 | 1.460 |
| C3=C4 | 1.335 |
| C4-Cl5 | 1.723 |
| C2-C6 | 1.504 |
| C6-O7 | 1.422 |

| angle | value (degrees) |
| --- | --- |
| C1-C2-C3 | 120.3 |
| C1-C2-C6 | 120.1 |
| C3-C2-C6 | 119.6 |
| C2-C3-C4 | 123.8 |
| C3-C4-Cl5 | 121.8 |
| C2-C6-O7 | 113.2 |

### C=C(/C=C\Cl)CO

| bond | length (Å) |
| --- | --- |
| C1=C2 | 1.342 |
| C2-C3 | 1.462 |
| C3=C4 | 1.337 |
| C4-Cl5 | 1.730 |
| C2-C6 | 1.507 |
| C6-O7 | 1.418 |

| angle | value (degrees) |
| --- | --- |
| C1-C2-C3 | 118.0 |
| C1-C2-C6 | 119.6 |
| C3-C2-C6 | 122.3 |
| C2-C3-C4 | 132.3 |
| C3-C4-Cl5 | 126.9 |
| C2-C6-O7 | 112.8 |